## Tautomeric equilibria, calculated (isolated molecules, 298.15 K, ±1.9 kJ/mol)

tautomer A: tautomer B | ΔH (A to B) (kJ/mol) | ΔG (A to B) (kJ/mol)
- NC(=O)CNS(=O)(=O)c1cccc(C(F)(F)F)c1: N=C(O)CNS(=O)(=O)c1cccc(C(F)(F)F)c1 | 59 | 60
- NC(=O)CNS(=O)(=O)c1cccc(C(F)(F)F)c1: NC(O)=CNS(=O)(=O)c1cccc(C(F)(F)F)c1 | 108 | 104
- N#Cc1ccc(C(N)=O)nn1: N#Cc1ccc(C(=N)O)nn1 | 60 | 61
- CC(C)c1nccc(N)n1: CC(C)=C1NC=CC(=N)N1 | 114 | 108
- CC(C)c1nccc(N)n1: CC(C)=C1N=CCC(N)=N1 | 96 | 93
- CC(C)c1nccc(N)n1: CC(C)c1nccc(=N)[nH]1 | 49 | 49
- C#CC1CC(S)OC1=O: C#CC1=C(O)OC(S)C1 | 65 | 64